A relaxed molecule, calculated positions (Å). Atoms in no particular order

atom x y z
O1 -3.325 -0.816 0.534
O2 0.728 0.733 0.292
C3 2.782 -0.961 1.094
C4 -3.610 2.559 -1.396
C5 -1.503 2.128 -0.806
C6 -2.306 1.110 -0.380
H7 -2.067 3.991 -1.926
H8 2.612 -0.514 -1.057
C9 3.129 -1.153 -0.351
C10 1.324 -1.301 1.386
C11 0.340 -0.325 0.766
C12 4.005 -2.054 -0.793
H13 4.215 -2.166 -1.847
O14 -3.607 1.371 -0.741
C15 -2.355 3.063 -1.464
H16 -0.443 2.179 -0.653
H17 2.958 0.077 1.377
H18 1.085 -2.309 1.041
H19 -4.568 2.901 -1.742
H20 -4.044 -0.309 0.143
H21 3.426 -1.591 1.708
H22 1.138 -1.295 2.465
H23 4.538 -2.702 -0.109
C24 -1.051 -0.758 0.820
C25 -2.161 -0.151 0.336
H26 -1.239 -1.708 1.303

Bonds of each atom but hydrogen, with their lengths:
O1: H20 0.963, C25 1.355
O2: C11 1.223
C3: C9 1.498, C10 1.525, H17 1.090, H21 1.090
C4: O14 1.357, C15 1.354, H19 1.074
C5: C6 1.365, C15 1.426, H16 1.072
C6: C5 1.365, O14 1.375, C25 1.457
C9: C3 1.498, H8 1.084, C12 1.332
C10: C3 1.525, C11 1.518, H18 1.092, H22 1.095
C11: O2 1.223, C10 1.518, C24 1.458
C12: C9 1.332, H13 1.081, H23 1.083
O14: C4 1.357, C6 1.375
C15: C4 1.354, C5 1.426, H7 1.076
C24: C11 1.458, C25 1.355, H26 1.082
C25: O1 1.355, C6 1.457, C24 1.355

Double bonds: O2=C11, C9=C12, C24=C25
Aromatic bonds: C4:O14, C4:C15, C5:C6, C5:C15, C6:O14

SMILES: C=CCCC(=O)/C=C(/O)c1ccco1

Atoms in the order of the SMILES: C12, C9, C3, C10, C11, O2, C24, C25, O1, C6, C5, C15, C4, O14